# Conformers, calculated (gas phase, atoms numbered as in the SMILES, hydrogens last, machine-learned potential, ±0.4 kJ/mol)

## CS[C@@H]1CO[C@@H](N(C)C)C1

conformer: shape, ΔE (kJ/mol)
1: C1-S2-C3-C4 -69°; O5-C6-N7-C8 61°, 0.0
2: C1-S2-C3-C4 -178°; O5-C6-N7-C8 -65°, 1.4
3: C1-S2-C3-C4 -174°; O5-C6-N7-C8 -72°, 4.0
4: C1-S2-C3-C4 59°; O5-C6-N7-C8 55°, 4.0
5: C1-S2-C3-C4 -68°; O5-C6-N7-C8 54°, 4.1

## CS[C@@H]1CO[C@H](N(C)C)C1

1: C1-S2-C3-C4 -69°; O5-C6-N7-C8 71°, 0.0
2: C1-S2-C3-C4 -177°; O5-C6-N7-C8 -54°, 1.5
3: C1-S2-C3-C4 68°; O5-C6-N7-C8 71°, 3.2
4: C1-S2-C3-C4 -72°; O5-C6-N7-C8 56°, 3.8
5: C1-S2-C3-C4 -177°; O5-C6-N7-C8 56°, 6.3

## NC(=O)[C@@H]1CCC[C@@H](C(=O)c2cnon2)[C@H]1B(O)O

1: H20-N1-C2-O3 4°; N1-C2-C4-C5 149°; C7-C8-C9-O10 0°; C8-C9-C11-C12 -174°; C8-C16-B17-O18 -43°; C2 on C4 axial; C9 on C8 equatorial; B17 on C16 axial, 0.0
2: H20-N1-C2-O3 169°; N1-C2-C4-C5 -63°; C7-C8-C9-O10 108°; C8-C9-C11-C12 177°; C8-C16-B17-O18 50°; C2 on C4 axial; C9 on C8 equatorial; B17 on C16 axial, 11.0
3: H20-N1-C2-O3 4°; N1-C2-C4-C5 -79°; C7-C8-C9-O10 107°; C8-C9-C11-C12 -20°; C8-C16-B17-O18 -136°; C2 on C4 axial; C9 on C8 equatorial; B17 on C16 axial, 23.4

## CSCCCC(C)=O

1: C1-S2-C3-C4 69°; S2-C3-C4-C5 54°; C3-C4-C5-C6 -85°; C4-C5-C6-C7 147°, 0.0
2: C1-S2-C3-C4 -67°; S2-C3-C4-C5 -59°; C3-C4-C5-C6 -68°; C4-C5-C6-C7 169°, 3.8
3: C1-S2-C3-C4 179°; S2-C3-C4-C5 -60°; C3-C4-C5-C6 -64°; C4-C5-C6-C7 166°, 5.7
4: C1-S2-C3-C4 -68°; S2-C3-C4-C5 -63°; C3-C4-C5-C6 177°; C4-C5-C6-C7 -179°, 6.2
5: C1-S2-C3-C4 -98°; S2-C3-C4-C5 58°; C3-C4-C5-C6 67°; C4-C5-C6-C7 -176°, 8.2

## C#C[C@@H]1CN(C(=O)OC)[C@@](N)(O[C@@H](C=C)P(C)C)C[C@H]1CC

1: C4-N5-C6-O7 174°; N5-C6-O8-C9 -180°; N5-C10-N11-H30 170°; N5-C10-O12-C13 -67°; C10-O12-C13-C14 111°; hydrogen bond N11-H···O7 1.96 Å, 0.0
2: C4-N5-C6-O7 170°; N5-C6-O8-C9 -177°; N5-C10-N11-H30 59°; N5-C10-O12-C13 -179°; C10-O12-C13-C14 96°; hydrogen bond N11-H···O7 2.03 Å, 4.7
3: C4-N5-C6-O7 171°; N5-C6-O8-C9 -177°; N5-C10-N11-H30 179°; N5-C10-O12-C13 -179°; C10-O12-C13-C14 103°; hydrogen bond N11-H···O7 2.04 Å, 8.3
4: C4-N5-C6-O7 176°; N5-C6-O8-C9 177°; N5-C10-N11-H30 175°; N5-C10-O12-C13 55°; C10-O12-C13-C14 138°; hydrogen bond N11-H···O7 2.03 Å, 10.5
5: C4-N5-C6-O7 8°; N5-C6-O8-C9 -178°; N5-C10-N11-H30 65°; N5-C10-O12-C13 33°; C10-O12-C13-C14 68°, 13.5

## C#C[C@@H]1CN(C(=O)OC)[C@](N)(O[C@@H](C=C)P(C)C)C[C@@H]1CC

1: C4-N5-C6-O7 -169°; N5-C6-O8-C9 -179°; N5-C10-N11-H30 -51°; N5-C10-O12-C13 86°; C10-O12-C13-C14 101°; hydrogen bond N11-H···O7 2.00 Å, 0.0
2: C4-N5-C6-O7 12°; N5-C6-O8-C9 -179°; N5-C10-N11-H30 174°; N5-C10-O12-C13 -173°; C10-O12-C13-C14 105°, 17.1
3: C4-N5-C6-O7 -166°; N5-C6-O8-C9 178°; N5-C10-N11-H30 -60°; N5-C10-O12-C13 -179°; C10-O12-C13-C14 138°; hydrogen bond N11-H···O7 2.04 Å, 18.5
4: C4-N5-C6-O7 -161°; N5-C6-O8-C9 178°; N5-C10-N11-H30 -40°; N5-C10-O12-C13 104°; C10-O12-C13-C14 91°; hydrogen bond N11-H···O7 1.94 Å, 19.5
5: C4-N5-C6-O7 1°; N5-C6-O8-C9 176°; N5-C10-N11-H30 -61°; N5-C10-O12-C13 -53°; C10-O12-C13-C14 118°, 21.1